# Computed conformers (gas phase, atoms numbered as in the SMILES, hydrogens last, from a machine-learned potential, ±0.004 eV)

## CO/C=C/c1nnc(OCS[C@H]2CCCO2)s1

conformer: shape, energy above the lowest (eV)
- 1: C1-O2-C3-C4 0°; C3-C4-C5-N6 180°; N7-C8-O9-C10 -13°; C8-O9-C10-S11 -96°; O9-C10-S11-C12 72°, 0.000
- 2: C1-O2-C3-C4 0°; C3-C4-C5-N6 10°; N7-C8-O9-C10 3°; C8-O9-C10-S11 -179°; O9-C10-S11-C12 -74°, 0.043
- 3: C1-O2-C3-C4 0°; C3-C4-C5-N6 -179°; N7-C8-O9-C10 11°; C8-O9-C10-S11 76°; O9-C10-S11-C12 76°, 0.048
- 4: C1-O2-C3-C4 -180°; C3-C4-C5-N6 1°; N7-C8-O9-C10 3°; C8-O9-C10-S11 -179°; O9-C10-S11-C12 -74°, 0.112
- 5: C1-O2-C3-C4 0°; C3-C4-C5-N6 179°; N7-C8-O9-C10 -2°; C8-O9-C10-S11 177°; O9-C10-S11-C12 -79°, 0.137

## CO/C=C\c1nnc(OCS[C@H]2CCCO2)s1

- 1: C1-O2-C3-C4 -177°; C3-C4-C5-N6 180°; N7-C8-O9-C10 7°; C8-O9-C10-S11 74°; O9-C10-S11-C12 89°, 0.000
- 2: C1-O2-C3-C4 176°; C3-C4-C5-N6 -180°; N7-C8-O9-C10 -14°; C8-O9-C10-S11 -96°; O9-C10-S11-C12 74°, 0.018
- 3: C1-O2-C3-C4 -177°; C3-C4-C5-N6 179°; N7-C8-O9-C10 -4°; C8-O9-C10-S11 -175°; O9-C10-S11-C12 89°, 0.039
- 4: C1-O2-C3-C4 -175°; C3-C4-C5-N6 179°; N7-C8-O9-C10 -2°; C8-O9-C10-S11 -178°; O9-C10-S11-C12 71°, 0.127
- 5: C1-O2-C3-C4 -173°; C3-C4-C5-N6 180°; N7-C8-O9-C10 0°; C8-O9-C10-S11 168°; O9-C10-S11-C12 -80°, 0.141

## CO/C=C\c1nnn([C@H](O)NC(=O)c2ccccc2)c1O

- 1: C1-O2-C3-C4 -157°; C3-C4-C5-N6 175°; N7-N8-C9-O10 -100°; N8-C9-O10-H28 172°; N8-C9-N11-C12 -176°; hydrogen bond O10-H···O13 2.22 Å, 0.000
- 2: C1-O2-C3-C4 -155°; C3-C4-C5-N6 180°; N7-N8-C9-O10 -163°; N8-C9-O10-H28 -69°; N8-C9-N11-C12 72°; hydrogen bond O10-H···O13 1.99 Å, 0.066
- 3: C1-O2-C3-C4 -149°; C3-C4-C5-N6 -147°; N7-N8-C9-O10 30°; N8-C9-O10-H28 -20°; N8-C9-N11-C12 -79°; hydrogen bond O10-H···N7 2.02 Å; hydrogen bond O21-H···O13 1.70 Å, 0.089
- 4: C1-O2-C3-C4 -151°; C3-C4-C5-N6 -146°; N7-N8-C9-O10 31°; N8-C9-O10-H28 -22°; N8-C9-N11-C12 -80°; hydrogen bond O10-H···N7 2.03 Å; hydrogen bond O21-H···O13 1.71 Å, 0.096
- 5: C1-O2-C3-C4 -163°; C3-C4-C5-N6 172°; N7-N8-C9-O10 50°; N8-C9-O10-H28 -48°; N8-C9-N11-C12 -130°, 0.156

## COCC#C/C(C#N)=C(/c1nnsc1S[C@H](/C=N\O)SC)N(C)C

- 1: C1-O2-C3-C4 -68°; C6-C9-C10-N11 126°; S13-C14-S15-C16 -34°; C14-S15-C16-C17 -48°; S15-C16-C17-N18 135°, 0.000
- 2: C1-O2-C3-C4 179°; C6-C9-C10-N11 -121°; S13-C14-S15-C16 61°; C14-S15-C16-C17 -76°; S15-C16-C17-N18 120°, 0.024
- 3: C1-O2-C3-C4 180°; C6-C9-C10-N11 125°; S13-C14-S15-C16 -34°; C14-S15-C16-C17 -47°; S15-C16-C17-N18 134°, 0.032
- 4: C1-O2-C3-C4 65°; C6-C9-C10-N11 99°; S13-C14-S15-C16 77°; C14-S15-C16-C17 56°; S15-C16-C17-N18 85°, 0.105
- 5: C1-O2-C3-C4 -66°; C6-C9-C10-N11 98°; S13-C14-S15-C16 68°; C14-S15-C16-C17 -178°; S15-C16-C17-N18 132°, 0.160

## COCC#C/C(C#N)=C(\c1nnsc1S[C@H](/C=N\O)SC)N(C)C

- 1: C1-O2-C3-C4 -66°; C6-C9-C10-N11 -120°; S13-C14-S15-C16 -117°; C14-S15-C16-C17 -168°; S15-C16-C17-N18 89°, 0.000
- 2: C1-O2-C3-C4 67°; C6-C9-C10-N11 -120°; S13-C14-S15-C16 -134°; C14-S15-C16-C17 -169°; S15-C16-C17-N18 114°, 0.024
- 3: C1-O2-C3-C4 -63°; C6-C9-C10-N11 -54°; S13-C14-S15-C16 10°; C14-S15-C16-C17 -78°; S15-C16-C17-N18 135°, 0.116
- 4: C1-O2-C3-C4 180°; C6-C9-C10-N11 -106°; S13-C14-S15-C16 -80°; C14-S15-C16-C17 -46°; S15-C16-C17-N18 117°, 0.216
- 5: C1-O2-C3-C4 -174°; C6-C9-C10-N11 -98°; S13-C14-S15-C16 3°; C14-S15-C16-C17 -169°; S15-C16-C17-N18 132°, 0.253